**Calculated enthalpies of isomers of C10H13NO2S (gas phase, 298.15 K, from a machine-learned potential, ±3 kJ/mol)**

isomer: ΔH relative to the lowest isomer listed (kJ/mol)
- CS(=O)(=O)/C=C/c1cccc(CN)c1: 91
- CS(=O)(=O)C/C=C/c1cccc(N)c1: 56
- CS(=O)(=O)c1cccc(/C=C/CN)c1: 93
- CN(C)c1cccc(C(=O)OCS)c1: 23
- CSCOC(=O)c1cccc(CN)c1: 0
- COCC(=O)Nc1cccc(SC)c1: 20